Computed enthalpies of isomers (gas phase, 298.15 K):

C8H12O4 (±0.01 eV):

| isomer | enthalpy above the lowest of these (eV) |
| --- | --- |
| CC(=O)O[C@@H]1CO[C@H](C(C)=O)C1 | 0.000 |
| CC(=O)O[C@@H]1CO[C@@H](C(C)=O)C1 | 0.067 |

C9H9N7O2 (±0.03 eV):

| isomer | enthalpy above the lowest of these (eV) |
| --- | --- |
| CC(=O)Nc1nccnc1C(=O)Nc1nc[nH]n1 | 0.000 |
| NC(=O)c1nnc(/C=C(\CO)c2cncnn2)[nH]1 | 1.916 |
| O=C(Nc1cnnc2c1CCCO2)n1ncnn1 | 2.709 |
| CC(C)c1oncc1NC(=O)n1nnnc1C#N | 3.544 |
| OCc1cc(O[C@@H]2Cc3cnnnc3N2)nnn1 | 4.270 |
| Cc1nnccc1NCc1nncnc1[N+](=O)[O-] | 5.778 |

C8H15NO2 (±0.009 eV):

| isomer | enthalpy above the lowest of these (eV) |
| --- | --- |
| COC(=O)[C@@H]1CCC[C@H](N)C1 | 0.000 |
| COC(=O)[C@@H]1CCC[C@@H](N)C1 | 0.016 |